Bonds broken and formed (calculated, gas phase, 298.15 K, bond dissociation enthalpies in kJ/mol, ±2 kJ/mol):

Cc1ccc(C(=O)C=O)cc1 + O → Cc1ccc(C(=O)O)cc1 + C=O
Broken: C-C in Cc1ccc(C(=O)C=O)cc1 298.8, O-H in O 496.4
Formed: C-O in Cc1ccc(C(=O)O)cc1 457.7, C-H in C=O 368.5
ΔH = 795.2 - 826.2 = -31.0 kJ/mol

N#CC(=O)C(=O)Br + Cl → O=C(Cl)C(=O)Br + C#N
Broken: C-C in N#CC(=O)C(=O)Br 416.0, Cl-H in Cl 431.1
Formed: C-Cl in O=C(Cl)C(=O)Br 326.4, C-H in C#N 528.3
ΔH = 847.1 - 854.7 = -7.6 kJ/mol

N#CC(=O)C(=O)C(=O)O + CCl → CC(=O)C#N + O=C(O)C(=O)Cl
Broken: C-C in N#CC(=O)C(=O)C(=O)O 281.9, C-Cl in CCl 349.7
Formed: C-C in CC(=O)C#N 369.7, C-Cl in O=C(O)C(=O)Cl 338.1
ΔH = 631.6 - 707.8 = -76.2 kJ/mol